# Computed reaction thermochemistry (gas phase, 298.15 K, ±0.9 kcal/mol)

reaction	reaction enthalpy (kcal/mol)
C#CCC(=O)Nc1cccc(OC)c1 + [H][H] = C=CCC(=O)Nc1cccc(OC)c1	-40.1
C#CCC(=O)Nc1cccc(OC)c1 + ClCl = C#CCC(=O)Nc1cccc(OCCl)c1 + Cl	-29.7
C#CCC(=O)Nc1cccc(S(C)(=O)=O)c1 + ClCl = C#CCC(=O)Nc1cccc(S(=O)(=O)CCl)c1 + Cl	-23.3
C#CCC(=O)Nc1cccc(S(C)(=O)=O)c1 + ClCl = C#CCC(=O)Nc1ccc(Cl)c(S(C)(=O)=O)c1 + Cl	-25.6
C#Cc1cccc(NC(=O)CC(C)(C)C)c1 + ClCl = C#Cc1cccc(NC(=O)C(Cl)C(C)(C)C)c1 + Cl	-29.1
C#Cc1cccc(NC(=O)CC(C)(C)C)c1 + O = C#Cc1cccc(N)c1 + CC(C)(C)CC(=O)O	1.9
C#Cc1cccc(NC(=O)CC(C)=O)c1 + ClCl = C#Cc1cccc(NC(=O)CC(=O)CCl)c1 + Cl	-23.4
C#Cc1cccc(NC(=O)CC(C)=O)c1 + ClCl = C#Cc1ccc(Cl)c(NC(=O)CC(C)=O)c1 + Cl	-28.9
C#Cc1cccc(NC(=O)CC(C)C)c1 + ClCl = C#Cc1cccc(NC(=O)CC(C)CCl)c1 + Cl	-30.0
C#Cc1cccc(NC(=O)CC(C)C)c1 + O[N+](=O)[O-] = C#Cc1cc(NC(=O)CC(C)C)ccc1[N+](=O)[O-] + O	-25.9
C#Cc1cccc(NC(=O)CC(F)(F)F)c1 + O[N+](=O)[O-] = C#Cc1cc(NC(=O)CC(F)(F)F)cc([N+](=O)[O-])c1 + O	-28.5
C#Cc1cccc(NC(=O)CC(F)(F)F)c1 + ClCl = C#Cc1cccc(NC(=O)C(Cl)C(F)(F)F)c1 + Cl	-23.0